# Bond strengths (calculated, isolated molecules, 298.15 K, some bonds left out, from a machine-learned potential, ±3 kJ/mol)

## O=C(Nc1cc2ccccc2cn1)c1ccccc1

bond,radicals formed,bond dissociation enthalpy (kJ/mol)
C-N,O=[C]c1ccccc1 + [NH]c1cc2ccccc2cn1,354.3
N-H,O=C([N]c1cc2ccccc2cn1)c1ccccc1 + [H] (hydrogen atom),418.2
C-C,O=[C]Nc1cc2ccccc2cn1 + [c]1ccccc1 (phenyl radical),424.1
C-H,O=C(Nc1cc2ccccc2[c]n1)c1ccccc1 + [H] (hydrogen atom),447.1
C-H,O=C(Nc1cc2ccccc2cn1)c1[c]cccc1 + [H] (hydrogen atom),462.8
C-N,[NH]C(=O)c1ccccc1 + [c]1cc2ccccc2cn1,465.2
C-H,O=C(Nc1cc2c[c]ccc2cn1)c1ccccc1 + [H] (hydrogen atom),471.1
C-H,O=C(Nc1cc2ccccc2cn1)c1c[c]ccc1 + [H] (hydrogen atom),471.8
C-H,O=C(Nc1cc2ccccc2cn1)c1cc[c]cc1 + [H] (hydrogen atom),472.2
C-H,O=C(Nc1cc2cc[c]cc2cn1)c1ccccc1 + [H] (hydrogen atom),473.2
C-H,O=C(Nc1cc2ccc[c]c2cn1)c1ccccc1 + [H] (hydrogen atom),473.9
C-H,O=C(Nc1cc2[c]cccc2cn1)c1ccccc1 + [H] (hydrogen atom),475.9
C-H,O=C(Nc1[c]c2ccccc2cn1)c1ccccc1 + [H] (hydrogen atom),479.8

## O=C(Nc1cc2ncccc2[nH]1)c1ccc(O)cc1

bond,radicals formed,bond dissociation enthalpy (kJ/mol)
C-N,O=[C]c1ccc(O)cc1 + [NH]c1cc2ncccc2[nH]1,320.7
N-H,O=C([N]c1cc2ncccc2[nH]1)c1ccc(O)cc1 + [H] (hydrogen atom),352.9
O-H,[O]c1ccc(C(=O)Nc2cc3ncccc3[nH]2)cc1 + [H] (hydrogen atom),374.1
N-H,O=C(NC1=Cc2ncccc2[N]1)c1ccc(O)cc1 + [H] (hydrogen atom),380.3
C-C,O=[C]Nc1cc2ncccc2[nH]1 + Oc1cc[c]cc1,441.9
C-H,O=C(Nc1cc2n[c]ccc2[nH]1)c1ccc(O)cc1 + [H] (hydrogen atom),449.6
C-H,O=C(Nc1cc2ncccc2[nH]1)c1[c]cc(O)cc1 + [H] (hydrogen atom),463.1
C-H,O=C(Nc1cc2ncc[c]c2[nH]1)c1ccc(O)cc1 + [H] (hydrogen atom),470.9
C-O,O=C(Nc1cc2ncccc2[nH]1)c1cc[c]cc1 + [OH] (hydroxyl radical),471.0
C-H,O=C(Nc1cc2nc[c]cc2[nH]1)c1ccc(O)cc1 + [H] (hydrogen atom),475.1
C-H,O=C(Nc1cc2ncccc2[nH]1)c1c[c]c(O)cc1 + [H] (hydrogen atom),475.2
C-N,[NH]C(=O)c1ccc(O)cc1 + [c]1cc2ncccc2[nH]1,496.2
C-H,O=C(Nc1[c]c2ncccc2[nH]1)c1ccc(O)cc1 + [H] (hydrogen atom),507.0

## O=C(Nc1cc[nH]c1)C1CCNCN1

bond,radicals formed,bond dissociation enthalpy (kJ/mol)
C-C,O=[C]Nc1cc[nH]c1 + [CH]1CCNCN1,340.4
C-N,O=[C]C1CCNCN1 + [NH]c1cc[nH]c1,349.1
N-H,O=C(NC1=C[N]C=C1)C1CCNCN1 + [H] (hydrogen atom),369.3
C-H,O=C(Nc1cc[nH]c1)C1C[CH]NCN1 + [H] (hydrogen atom),377.3
N-H,O=C([N]c1cc[nH]c1)C1CCNCN1 + [H] (hydrogen atom),384.5
N-H,O=C(Nc1cc[nH]c1)C1CCNC[N]1 + [H] (hydrogen atom),386.3
C-H,O=C(Nc1cc[nH]c1)C1CCN[CH]N1 + [H] (hydrogen atom),389.5
N-H,O=C(Nc1cc[nH]c1)C1CC[N]CN1 + [H] (hydrogen atom),392.1
C-H,O=C(Nc1cc[nH]c1)C1[CH]CNCN1 + [H] (hydrogen atom),412.1
C-H,O=C(Nc1[c][nH]cc1)C1CCNCN1 + [H] (hydrogen atom),489.0
C-H,O=C(Nc1[c]c[nH]c1)C1CCNCN1 + [H] (hydrogen atom),492.7
C-N,[NH]C(=O)C1CCNCN1 + [c]1cc[nH]c1,493.0
C-H,O=C(Nc1c[c][nH]c1)C1CCNCN1 + [H] (hydrogen atom),501.4

## O=C(Nc1cc[nH]c1NO)c1[nH]cnc1B(O)O

bond,radicals formed,bond dissociation enthalpy (kJ/mol)
N-O,[NH]c1[nH]ccc1NC(=O)c1[nH]cnc1B(O)O + [OH] (hydroxyl radical),160.2
O-H,[O]Nc1[nH]ccc1NC(=O)c1[nH]cnc1B(O)O + [H] (hydrogen atom),294.6
N-H,O=C(Nc1cc[nH]c1[N]O)c1[nH]cnc1B(O)O + [H] (hydrogen atom),305.8
N-H,O=C([N]c1cc[nH]c1NO)c1[nH]cnc1B(O)O + [H] (hydrogen atom),314.9
N-H,O=C(NC1=C(NO)[N]C=C1)c1[nH]cnc1B(O)O + [H] (hydrogen atom),330.2
C-N,O=[C]c1[nH]cnc1B(O)O + [NH]c1cc[nH]c1NO,338.1
C-N,O=C(Nc1[c][nH]cc1)c1[nH]cnc1B(O)O + [NH]O,392.3
N-H,O=C(Nc1cc[nH]c1NO)C1=C(B(O)O)N=C[N]1 + [H] (hydrogen atom),435.7
C-C,O=[C]Nc1cc[nH]c1NO + OB(O)c1[c][nH]cn1,475.3
C-N,[NH]C(=O)c1[nH]cnc1B(O)O + ONc1[c]cc[nH]1,480.8
C-H,O=C(Nc1cc[nH]c1NO)c1[nH][c]nc1B(O)O + [H] (hydrogen atom),490.4
C-H,O=C(Nc1c[c][nH]c1NO)c1[nH]cnc1B(O)O + [H] (hydrogen atom),499.9
O-H,[O]B(O)c1nc[nH]c1C(=O)Nc1cc[nH]c1NO + [H] (hydrogen atom),500.3
C-H,O=C(Nc1[c]c[nH]c1NO)c1[nH]cnc1B(O)O + [H] (hydrogen atom),506.5
C-B,O=C(Nc1cc[nH]c1NO)c1[c]nc[nH]1 + O[B]O,519.8
B-O,O=C(Nc1cc[nH]c1NO)c1[nH]cnc1[B]O + [OH] (hydroxyl radical),643.3

## O=C(Nc1ccc([N+](=O)[O-])s1)c1cccc2ccccc12

bond,radicals formed,bond dissociation enthalpy (kJ/mol)
C-N,O=[C]c1cccc2ccccc12 + [NH]c1ccc([N+](=O)[O-])s1,316.5
N-H,O=C([N]c1ccc([N+](=O)[O-])s1)c1cccc2ccccc12 + [H] (hydrogen atom),365.9
C-C,O=[C]Nc1ccc([N+](=O)[O-])s1 + [c]1cccc2ccccc12,432.2
C-H,O=C(Nc1ccc([N+](=O)[O-])s1)c1cccc2ccc[c]c12 + [H] (hydrogen atom),461.0
C-H,O=C(Nc1ccc([N+](=O)[O-])s1)c1[c]ccc2ccccc12 + [H] (hydrogen atom),464.6
C-H,O=C(Nc1ccc([N+](=O)[O-])s1)c1cccc2cc[c]cc12 + [H] (hydrogen atom),472.4
C-H,O=C(Nc1ccc([N+](=O)[O-])s1)c1cccc2c[c]ccc12 + [H] (hydrogen atom),472.8
C-H,O=C(Nc1ccc([N+](=O)[O-])s1)c1cc[c]c2ccccc12 + [H] (hydrogen atom),473.9
C-H,O=C(Nc1ccc([N+](=O)[O-])s1)c1cccc2[c]cccc12 + [H] (hydrogen atom),473.9
C-H,O=C(Nc1ccc([N+](=O)[O-])s1)c1c[c]cc2ccccc12 + [H] (hydrogen atom),474.3
C-N,[NH]C(=O)c1cccc2ccccc12 + O=[N+]([O-])c1cc[c]s1,475.1
C-H,O=C(Nc1[c]cc([N+](=O)[O-])s1)c1cccc2ccccc12 + [H] (hydrogen atom),488.1
C-H,O=C(Nc1c[c]c([N+](=O)[O-])s1)c1cccc2ccccc12 + [H] (hydrogen atom),495.1

## O=C(Nc1ccc2c(c1)CCSCC2)c1cncnc1

bond,radicals formed,bond dissociation enthalpy (kJ/mol)
C-N,O=[C]c1cncnc1 + [NH]c1ccc2c(c1)CCSCC2,349.2
C-H,O=C(Nc1ccc2c(c1)CCSC[CH]2)c1cncnc1 + [H] (hydrogen atom),375.4
C-H,O=C(Nc1ccc2c(c1)[CH]CSCC2)c1cncnc1 + [H] (hydrogen atom),379.1
N-H,O=C([N]c1ccc2c(c1)CCSCC2)c1cncnc1 + [H] (hydrogen atom),391.3
C-H,O=C(Nc1ccc2c(c1)C[CH]SCC2)c1cncnc1 + [H] (hydrogen atom),393.3
C-H,O=C(Nc1ccc2c(c1)CCS[CH]C2)c1cncnc1 + [H] (hydrogen atom),394.3
C-C,O=[C]Nc1ccc2c(c1)CCSCC2 + [c]1cncnc1,420.5
C-H,O=C(Nc1ccc2c(c1)CCSCC2)c1[c]ncnc1 + [H] (hydrogen atom),433.4
C-H,O=C(Nc1ccc2c(c1)CCSCC2)c1cn[c]nc1 + [H] (hydrogen atom),457.3
C-N,[NH]C(=O)c1cncnc1 + [c]1ccc2c(c1)CCSCC2,458.2
C-H,O=C(Nc1c[c]c2c(c1)CCSCC2)c1cncnc1 + [H] (hydrogen atom),471.4
C-H,O=C(Nc1[c]c2c(cc1)CCSCC2)c1cncnc1 + [H] (hydrogen atom),472.9
C-H,O=C(Nc1[c]cc2c(c1)CCSCC2)c1cncnc1 + [H] (hydrogen atom),474.1

## O=C(Nc1ccc2c(c1)OCCC2)c1nccc2ncncc12

bond,radicals formed,bond dissociation enthalpy (kJ/mol)
C-H,O=C(Nc1ccc2c(c1)OCC[CH]2)c1nccc2ncncc12 + [H] (hydrogen atom),357.8
C-N,O=[C]c1nccc2ncncc12 + [NH]c1ccc2c(c1)OCCC2,378.4
C-H,O=C(Nc1ccc2c(c1)O[CH]CC2)c1nccc2ncncc12 + [H] (hydrogen atom),398.8
C-C,O=[C]Nc1ccc2c(c1)OCCC2 + [c]1nccc2ncncc12,408.5
C-H,O=C(Nc1ccc2c(c1)OC[CH]C2)c1nccc2ncncc12 + [H] (hydrogen atom),419.1
N-H,O=C([N]c1ccc2c(c1)OCCC2)c1nccc2ncncc12 + [H] (hydrogen atom),421.9
C-H,O=C(Nc1ccc2c(c1)OCCC2)c1nccc2ncn[c]c12 + [H] (hydrogen atom),448.2
C-H,O=C(Nc1ccc2c(c1)OCCC2)c1nccc2n[c]ncc12 + [H] (hydrogen atom),454.9
C-H,O=C(Nc1ccc2c(c1)OCCC2)c1n[c]cc2ncncc12 + [H] (hydrogen atom),458.4
C-H,O=C(Nc1c[c]c2c(c1)OCCC2)c1nccc2ncncc12 + [H] (hydrogen atom),470.1
C-H,O=C(Nc1[c]cc2c(c1)OCCC2)c1nccc2ncncc12 + [H] (hydrogen atom),477.9
C-H,O=C(Nc1[c]c2c(cc1)CCCO2)c1nccc2ncncc12 + [H] (hydrogen atom),483.5
C-N,[NH]C(=O)c1nccc2ncncc12 + [c]1ccc2c(c1)OCCC2,484.5
C-H,O=C(Nc1ccc2c(c1)OCCC2)c1nc[c]c2ncncc12 + [H] (hydrogen atom),486.0

## O=C(Nc1ccc2c(c1)ncn2B(O)O)C1(Br)CC1

bond,radicals formed,bond dissociation enthalpy (kJ/mol)
C-Br,O=C(Nc1ccc2c(c1)ncn2B(O)O)[C]1CC1 + [Br] (bromine atom),324.4
C-N,O=[C]C1(Br)CC1 + [NH]c1ccc2c(c1)ncn2B(O)O,359.9
C-C,O=[C]Nc1ccc2c(c1)ncn2B(O)O + Br[C]1CC1,400.4
N-H,O=C([N]c1ccc2c(c1)ncn2B(O)O)C1(Br)CC1 + [H] (hydrogen atom),419.4
C-H,O=C(Nc1ccc2c(c1)ncn2B(O)O)C1(Br)[CH]C1 + [H] (hydrogen atom),459.3
C-N,[NH]C(=O)C1(Br)CC1 + OB(O)n1cnc2c[c]ccc21,469.4
C-H,O=C(Nc1[c]cc2c(c1)ncn2B(O)O)C1(Br)CC1 + [H] (hydrogen atom),475.4
C-H,O=C(Nc1c[c]c2c(c1)ncn2B(O)O)C1(Br)CC1 + [H] (hydrogen atom),478.1
C-H,O=C(Nc1[c]c2ncn(B(O)O)c2cc1)C1(Br)CC1 + [H] (hydrogen atom),482.5
C-H,O=C(Nc1ccc2c(c1)n[c]n2B(O)O)C1(Br)CC1 + [H] (hydrogen atom),486.2
B-N,O=C(Nc1ccc2c(c1)N=C[N]2)C1(Br)CC1 + O[B]O,488.0
O-H,[O]B(O)n1cnc2cc(NC(=O)C3(Br)CC3)ccc21 + [H] (hydrogen atom),488.6
B-O,O=C(Nc1ccc2c(c1)ncn2[B]O)C1(Br)CC1 + [OH] (hydroxyl radical),612.2